# Calculated enthalpies of isomers of C11H11NO4S (isolated molecules, 298.15 K, machine-learned potential, ±0.012 eV)

isomer	ΔH relative to the lowest isomer listed (eV)
C[S@@](=O)[C@@H](C=O)/C=C\c1ccc([N+](=O)[O-])cc1	0.084
C[S@@](=O)[C@H](C=O)/C=C\c1ccc([N+](=O)[O-])cc1	0.068
C[S@@](=O)[C@@H](C=O)/C=C/c1ccc([N+](=O)[O-])cc1	0.008
C[S@@](=O)[C@H](C=O)/C=C/c1ccc([N+](=O)[O-])cc1	0.000